Bond strengths of OCCc1ncccc1C(O)Cn1ncnn1, calculated (gas phase, 298.15 K, ±0.6 kcal/mol):

bond: radicals formed | bond dissociation enthalpy (kcal/mol)
- C-C: O[CH]c1cccnc1CCO + [CH2]n1ncnn1 | 70.4
- C-C: [CH2]O + [CH2]c1ncccc1C(O)Cn1ncnn1 | 78.0
- C-O: OCCc1ncccc1[CH]Cn1ncnn1 + hydroxyl radical, [OH] | 85.6
- C-H: OCCc1ncccc1[C](O)Cn1ncnn1 + hydrogen atom, [H] | 87.4
- C-H: OC[CH]c1ncccc1C(O)Cn1ncnn1 + hydrogen atom, [H] | 89.2
- C-H: O[CH]Cc1ncccc1C(O)Cn1ncnn1 + hydrogen atom, [H] | 94.0
- C-H: OCCc1ncccc1C(O)[CH]n1ncnn1 + hydrogen atom, [H] | 95.2
- C-O: hydroxyl radical, [OH] + [CH2]Cc1ncccc1C(O)Cn1ncnn1 | 96.5
- C-C: OCCc1[c]cccn1 + O[CH]Cn1ncnn1 | 98.1
- C-C: [CH2]CO + OC(Cn1ncnn1)c1[c]nccc1 | 100.5
- C-N: [CH2]C(O)c1cccnc1CCO + C1=N[N]N=N1 | 104.0
- O-H: [O]CCc1ncccc1C(O)Cn1ncnn1 + hydrogen atom, [H] | 106.0
- C-H: OCCc1n[c]ccc1C(O)Cn1ncnn1 + hydrogen atom, [H] | 107.7
- O-H: [O]C(Cn1ncnn1)c1cccnc1CCO + hydrogen atom, [H] | 108.5
- C-H: OCCc1ncc[c]c1C(O)Cn1ncnn1 + hydrogen atom, [H] | 112.4
- C-H: OCCc1nc[c]cc1C(O)Cn1ncnn1 + hydrogen atom, [H] | 114.0
- C-H: OCCc1ncccc1C(O)Cn1n[c]nn1 + hydrogen atom, [H] | 121.6